Conformers (computed, gas phase, atoms numbered as in the SMILES, hydrogens last, ±0.1 kcal/mol)

CN(C)c1nncc(Cl)c1C(C)(C)CN

| conformer | shape | ΔE (kcal/mol) |
| --- | --- | --- |
| 1 | C1-N2-C4-N5 18°; C8-C10-C11-C12 -49°; C10-C11-C14-N15 60°; C11-C14-N15-H31 -96° | 0.00 |
| 2 | C1-N2-C4-N5 -16°; C8-C10-C11-C12 -70°; C10-C11-C14-N15 56°; C11-C14-N15-H31 -64° | 0.58 |
| 3 | C1-N2-C4-N5 -17°; C8-C10-C11-C12 166°; C10-C11-C14-N15 52°; C11-C14-N15-H31 -80° | 0.86 |
| 4 | C1-N2-C4-N5 19°; C8-C10-C11-C12 -51°; C10-C11-C14-N15 -175°; C11-C14-N15-H31 -57° | 1.92 |
| 5 | C1-N2-C4-N5 110°; C8-C10-C11-C12 52°; C10-C11-C14-N15 -172°; C11-C14-N15-H31 83° | 2.07 |

CN(C)c1nncc(N(C)[C@](O)(Cc2cnn[nH]2)C(F)F)n1

| conformer | shape | ΔE (kcal/mol) |
| --- | --- | --- |
| 1 | C1-N2-C4-N5 -11°; C7-C8-N9-C10 -9°; C8-N9-C11-O12 -47°; N9-C11-O12-H33 49°; N9-C11-C13-C14 55°; hydrogen bond O12-H···N22 1.76 Å; hydrogen bond N18-H···O12 2.23 Å | 0.00 |
| 2 | C1-N2-C4-N5 169°; C7-C8-N9-C10 -7°; C8-N9-C11-O12 -35°; N9-C11-O12-H33 41°; N9-C11-C13-C14 52°; hydrogen bond O12-H···N22 1.69 Å; hydrogen bond N18-H···O12 2.29 Å | 1.25 |
| 3 | C1-N2-C4-N5 -166°; C7-C8-N9-C10 -10°; C8-N9-C11-O12 175°; N9-C11-O12-H33 78°; N9-C11-C13-C14 51° | 2.93 |
| 4 | C1-N2-C4-N5 -9°; C7-C8-N9-C10 11°; C8-N9-C11-O12 49°; N9-C11-O12-H33 -53°; N9-C11-C13-C14 -36°; hydrogen bond O12-H···N22 1.83 Å | 4.81 |
| 5 | C1-N2-C4-N5 -11°; C7-C8-N9-C10 -7°; C8-N9-C11-O12 -32°; N9-C11-O12-H33 41°; N9-C11-C13-C14 50°; hydrogen bond O12-H···N22 1.71 Å | 4.91 |

CN(C)c1nncc(P(C)C)n1

| conformer | shape | ΔE (kcal/mol) |
| --- | --- | --- |
| 1 | C1-N2-C4-N5 -11°; C7-C8-P9-C10 -154° | 0.00 |
| 2 | C1-N2-C4-N5 10°; C7-C8-P9-C10 -162° | 0.05 |
| 3 | C1-N2-C4-N5 -167°; C7-C8-P9-C10 128° | 0.69 |
| 4 | C1-N2-C4-N5 -167°; C7-C8-P9-C10 -48° | 2.76 |

CN(C)c1nnccc1CC[C@H]1CCN(B(O)O)S1

| conformer | shape | ΔE (kcal/mol) |
| --- | --- | --- |
| 1 | C1-N2-C4-N5 -13°; C8-C9-C10-C11 33°; C9-C10-C11-C12 173°; C10-C11-C12-C13 -63°; C14-N15-B16-O17 166° | 0.00 |
| 2 | C1-N2-C4-N5 -110°; C8-C9-C10-C11 -77°; C9-C10-C11-C12 -65°; C10-C11-C12-C13 86°; C14-N15-B16-O17 -159° | 0.93 |
| 3 | C1-N2-C4-N5 -107°; C8-C9-C10-C11 -92°; C9-C10-C11-C12 173°; C10-C11-C12-C13 -179°; C14-N15-B16-O17 -22° | 3.63 |
| 4 | C1-N2-C4-N5 -113°; C8-C9-C10-C11 -103°; C9-C10-C11-C12 -171°; C10-C11-C12-C13 -64°; C14-N15-B16-O17 -18° | 3.69 |
| 5 | C1-N2-C4-N5 -122°; C8-C9-C10-C11 -127°; C9-C10-C11-C12 51°; C10-C11-C12-C13 62°; C14-N15-B16-O17 166° | 5.07 |

CN(C)c1nnccc1Oc1cncnc1Cl

| conformer | shape | ΔE (kcal/mol) |
| --- | --- | --- |
| 1 | C1-N2-C4-N5 -128°; C8-C9-O10-C11 -122°; C9-O10-C11-C12 19° | 0.00 |
| 2 | C1-N2-C4-N5 8°; C8-C9-O10-C11 7°; C9-O10-C11-C12 -104° | 0.62 |
| 3 | C1-N2-C4-N5 -7°; C8-C9-O10-C11 17°; C9-O10-C11-C12 -110° | 1.14 |

CN(C)c1nnccc1[Si](C)(C)C

| conformer | shape | ΔE (kcal/mol) |
| --- | --- | --- |
| 1 | C1-N2-C4-N5 -62°; C8-C9-Si10-C11 0° | 0.00 |
| 2 | C1-N2-C4-N5 51°; C8-C9-Si10-C11 121° | 0.00 |
| 3 | C1-N2-C4-N5 -11°; C8-C9-Si10-C11 148° | 0.38 |